Bonds broken and formed (computed, isolated molecules, 298.15 K, bond dissociation enthalpies in kJ/mol, from a machine-learned potential, ±2 kJ/mol)

CSN1CCC(C2CC2)CC1 + chloromethane (CCl) -> CSN1CCC(C)CC1 + chlorocyclopropane (ClC1CC1): ΔH 3.7 kJ/mol
  broken: C-C in CSN1CCC(C2CC2)CC1 413.1, C-Cl in chloromethane (CCl) 349.7
  formed: C-C in CSN1CCC(C)CC1 375.3, C-Cl in chlorocyclopropane (ClC1CC1) 383.8

CSC1CC(=O)N(C(C)(C)C)C1 + chloromethane (CCl) -> methane (C) + CC(C)(C)N1CC(SCCl)CC1=O: ΔH -14.5 kJ/mol
  broken: H-C in CSC1CC(=O)N(C(C)(C)C)C1 391.4, C-Cl in chloromethane (CCl) 349.7
  formed: H-C in methane (C) 438.0, C-Cl in CC(C)(C)N1CC(SCCl)CC1=O 317.6

C=CC(=O)CCC(=O)CO + hydrogen peroxide (OO) -> O=C(CO)CO + C=CC(=O)CO: ΔH -201.6 kJ/mol
  broken: C-C in C=CC(=O)CCC(=O)CO 337.9, O-O in hydrogen peroxide (OO) 209.5
  formed: C-O in O=C(CO)CO 370.6, C-O in C=CC(=O)CO 378.4